**Conformers (calculated, gas phase, atoms numbered as in the SMILES, hydrogens last, from a machine-learned potential, ±0.1 kcal/mol)**

COC(=O)[C@]1(OC(F)(F)F)CNC(C(N)=O)(C(N)=O)[C@@H]1S(C)(=O)=O:

conformer,shape,relative energy (kcal/mol)
1,C1-O2-C3-O4 -8°; O2-C3-C5-O6 128°; C3-C5-O6-C7 -74°; C5-O6-C7-F8 162°; N12-C13-C14-N15 176°; hydrogen bond N12-H···O16 2.02 Å; hydrogen bond N15-H···O19 2.07 Å,0.00
2,C1-O2-C3-O4 6°; O2-C3-C5-O6 -51°; C3-C5-O6-C7 -71°; C5-O6-C7-F8 46°; N12-C13-C14-N15 177°; hydrogen bond N12-H···O16 2.02 Å; hydrogen bond N15-H···O19 2.04 Å,0.12
3,C1-O2-C3-O4 -9°; O2-C3-C5-O6 166°; C3-C5-O6-C7 -77°; C5-O6-C7-F8 -92°; N12-C13-C14-N15 173°; hydrogen bond N12-H···O16 2.08 Å; hydrogen bond N15-H···O19 2.23 Å; hydrogen bond N15-H···O23 2.23 Å,2.63
4,C1-O2-C3-O4 7°; O2-C3-C5-O6 -17°; C3-C5-O6-C7 88°; C5-O6-C7-F8 90°; N12-C13-C14-N15 4°; hydrogen bond N12-H···O19 2.08 Å; hydrogen bond N18-H···O16 2.23 Å,4.67
5,C1-O2-C3-O4 5°; O2-C3-C5-O6 -20°; C3-C5-O6-C7 -77°; C5-O6-C7-F8 35°; N12-C13-C14-N15 -33°; hydrogen bond N18-H···O23 2.19 Å,4.70

COC(=O)C1(OC(F)(F)F)Cc2nn[nH]c2C1:

conformer,shape,relative energy (kcal/mol)
1,C1-O2-C3-O4 2°; O2-C3-C5-O6 32°; C3-C5-O6-C7 71°; C5-O6-C7-F8 -151°,0.00
2,C1-O2-C3-O4 -3°; O2-C3-C5-O6 -30°; C3-C5-O6-C7 -71°; C5-O6-C7-F8 149°,0.66
3,C1-O2-C3-O4 0°; O2-C3-C5-O6 172°; C3-C5-O6-C7 -77°; C5-O6-C7-F8 -96°,1.65
4,C1-O2-C3-O4 1°; O2-C3-C5-O6 45°; C3-C5-O6-C7 -178°; C5-O6-C7-F8 -180°,2.66

COC(=O)[C@]1(OC)N[C@@](Cl)(N(C)C)C[C@@H]1Oc1nnn[nH]1:

conformer,shape,relative energy (kcal/mol)
1,C1-O2-C3-O4 -2°; O2-C3-C5-O6 136°; C3-C5-O6-C7 -66°; N8-C9-N11-C12 178°; C14-C15-O16-C17 67°,0.00
2,C1-O2-C3-O4 0°; O2-C3-C5-O6 -64°; C3-C5-O6-C7 -175°; N8-C9-N11-C12 -50°; C14-C15-O16-C17 134°,1.97
3,C1-O2-C3-O4 -5°; O2-C3-C5-O6 168°; C3-C5-O6-C7 71°; N8-C9-N11-C12 179°; C14-C15-O16-C17 167°,4.92

COC(=O)[C@]1(OC[C@H]2CC[C@H]3CC[C@H]32)CCOC1:

conformer,shape,relative energy (kcal/mol)
1,C1-O2-C3-O4 -1°; O2-C3-C5-O6 -43°; C3-C5-O6-C7 -59°; C5-O6-C7-C8 170°; O6-C7-C8-C9 176°,0.00
2,C1-O2-C3-O4 1°; O2-C3-C5-O6 54°; C3-C5-O6-C7 53°; C5-O6-C7-C8 165°; O6-C7-C8-C9 -180°,0.81
3,C1-O2-C3-O4 0°; O2-C3-C5-O6 7°; C3-C5-O6-C7 76°; C5-O6-C7-C8 -162°; O6-C7-C8-C9 66°,0.96
4,C1-O2-C3-O4 -3°; O2-C3-C5-O6 159°; C3-C5-O6-C7 -66°; C5-O6-C7-C8 175°; O6-C7-C8-C9 178°,1.51

COC(=O)[C@]1(OC[C@H]2CC[C@H]3CC[C@@H]32)CCOC1:

conformer,shape,relative energy (kcal/mol)
1,C1-O2-C3-O4 -1°; O2-C3-C5-O6 174°; C3-C5-O6-C7 -70°; C5-O6-C7-C8 160°; O6-C7-C8-C9 -179°,0.00
2,C1-O2-C3-O4 0°; O2-C3-C5-O6 -48°; C3-C5-O6-C7 -54°; C5-O6-C7-C8 -172°; O6-C7-C8-C9 62°,0.16
3,C1-O2-C3-O4 2°; O2-C3-C5-O6 -172°; C3-C5-O6-C7 62°; C5-O6-C7-C8 151°; O6-C7-C8-C9 179°,0.27
4,C1-O2-C3-O4 1°; O2-C3-C5-O6 -51°; C3-C5-O6-C7 -59°; C5-O6-C7-C8 -177°; O6-C7-C8-C9 64°,0.49
5,C1-O2-C3-O4 1°; O2-C3-C5-O6 -175°; C3-C5-O6-C7 66°; C5-O6-C7-C8 -177°; O6-C7-C8-C9 -179°,1.09

COC(=O)[C@]1(OC[C@H]2CC[C@@H]3CC[C@H]32)CCOC1:

conformer,shape,relative energy (kcal/mol)
1,C1-O2-C3-O4 -2°; O2-C3-C5-O6 168°; C3-C5-O6-C7 -67°; C5-O6-C7-C8 179°; O6-C7-C8-C9 -179°,0.00
2,C1-O2-C3-O4 0°; O2-C3-C5-O6 -48°; C3-C5-O6-C7 -60°; C5-O6-C7-C8 179°; O6-C7-C8-C9 -179°,0.24
3,C1-O2-C3-O4 1°; O2-C3-C5-O6 -172°; C3-C5-O6-C7 64°; C5-O6-C7-C8 170°; O6-C7-C8-C9 179°,0.47
4,C1-O2-C3-O4 1°; O2-C3-C5-O6 178°; C3-C5-O6-C7 75°; C5-O6-C7-C8 -165°; O6-C7-C8-C9 -179°,0.58
5,C1-O2-C3-O4 0°; O2-C3-C5-O6 -37°; C3-C5-O6-C7 -62°; C5-O6-C7-C8 166°; O6-C7-C8-C9 60°,1.28